Reaction enthalpies from bond strengths, computed (isolated molecules, 298.15 K, bond dissociation enthalpies in kJ/mol, machine-learned potential, ±2 kJ/mol)

NCc1cnc(CN)nc1 + OO → NCc1cnc(CO)nc1 + NO; broken C-N in NCc1cnc(CN)nc1 318.0, O-O in OO 209.5; formed C-O in NCc1cnc(CO)nc1 358.8, N-O in NO 265.9; ΔH 527.5 - 624.7 = -97.2 kJ/mol

NCc1cnc(F)nc1 + [H][H] → F + NCc1cncnc1; broken F-C in NCc1cnc(F)nc1 542.0, H-H in [H][H] 435.4; formed F-H in F 570.3, C-H in NCc1cncnc1 456.0; ΔH 977.4 - 1026.3 = -48.9 kJ/mol

NCc1ncc(C(F)(F)F)cn1 + [H][H] → FC(F)(F)c1cncnc1 + CN; broken C-C in NCc1ncc(C(F)(F)F)cn1 400.7, H-H in [H][H] 435.4; formed C-H in FC(F)(F)c1cncnc1 458.7, C-H in CN 387.8; ΔH 836.1 - 846.5 = -10.4 kJ/mol

NCc1ncc(C(N)=O)cn1 + C → CN + NCc1ncc(C=O)cn1; broken N-C in NCc1ncc(C(N)=O)cn1 413.9, C-H in C 438.0; formed N-C in CN 352.4, C-H in NCc1ncc(C=O)cn1 380.6; ΔH 851.9 - 733.0 = 118.9 kJ/mol

NCc1ncc(Cc2ccccc2)cn1 + CCl → CN + ClCc1ncc(Cc2ccccc2)cn1; broken N-C in NCc1ncc(Cc2ccccc2)cn1 317.8, C-Cl in CCl 349.7; formed N-C in CN 352.4, C-Cl in ClCc1ncc(Cc2ccccc2)cn1 303.3; ΔH 667.5 - 655.7 = 11.8 kJ/mol

NCc1ncc(Cl)cn1 + F → Fc1ncc(Cl)cn1 + CN; broken C-C in NCc1ncc(Cl)cn1 400.6, F-H in F 570.3; formed C-F in Fc1ncc(Cl)cn1 540.9, C-H in CN 387.8; ΔH 970.9 - 928.7 = 42.2 kJ/mol